## Electron affinities of radicals (computed, gas phase, 298.15 K, ±0.6 kcal/mol)

radical	anion	electron affinity (kcal/mol)
CC(=O)O[CH]C(=O)NCC(C)(C)C	CC(=O)O[CH-]C(=O)NCC(C)(C)C	37.9
COC(=O)NC(=O)N[CH]C#N	COC(=O)NC(=O)N[CH-]C#N	41.9
N#C[C]1CCN(C=O)C1	N#C[C-]1CCN(C=O)C1	42.4
COC1CC2CCCCCC2N1Cc1c([O])n[nH]c1P(C)C	COC1CC2CCCCCC2N1Cc1c([O-])n[nH]c1P(C)C	51.2
[CH2]C(=O)OC1CCCC(C(=O)O)N1	[CH2-]C(=O)OC1CCCC(C(=O)O)N1	55.3
[CH2]C(=O)OCC(=O)NCC(C)(C)C	[CH2-]C(=O)OCC(=O)NCC(C)(C)C	56.3
C#CC1=C[N]c2cc(CC)ccc21	C#Cc1c[n-]c2cc(CC)ccc12	60.3
[CH2]C(=O)C1CC(C(F)(F)F)OC1=O	[CH2-]C(=O)C1CC(C(F)(F)F)OC1=O	60.8
CP(C)CNC(=O)[CH]C(N)=O	CP(C)CNC(=O)[CH-]C(N)=O	62.3
[C]#Cc1c[nH]c2cc(CC)ccc12	[C-]#Cc1c[nH]c2cc(CC)ccc12	62.8
COC1CC2CCCCCC2N1CC1=C(P(C)C)[N]N=C1O	COC1CC2CCCCCC2N1Cc1c(O)n[n-]c1P(C)C	66.9
CC(=O)OCC(=O)[N]CC(C)(C)C	CC(=O)OCC(=O)[N-]CC(C)(C)C	70.0
CC(=O)[C]1CC(C(F)(F)F)OC1=O	CC(=O)[C-]1CC(C(F)(F)F)OC1=O	72.8
CP(C)C[N]C(=O)CC(N)=O	CP(C)C[N-]C(=O)CC(N)=O	73.6
COC(=O)NC(=O)[N]CC#N	COC(=O)NC(=O)[N-]CC#N	82.4
CP(C)CNC(=O)CC([NH])=O	CP(C)CNC(=O)CC([NH-])=O	83.8
COC(=O)[N]C(=O)NCC#N	COC(=O)[N-]C(=O)NCC#N	94.0
COc1ccc(COS([O])(=O)=O)cc1	COc1ccc(COS(=O)(=O)[O-])cc1	111.5